## Acidities, computed (gas phase, 298.15 K, ±0.02 eV)

### O=C(NCc1ccccc1)OCBr

| ion formed | atom | deprotonation enthalpy (eV) |
| --- | --- | --- |
| O=C([N-]Cc1ccccc1)OCBr | N | 15.000 |

### C#Cc1nc(C)cs1

| ion formed | atom | deprotonation enthalpy (eV) |
| --- | --- | --- |
| [C-]#Cc1nc(C)cs1 | C | 15.760 |

### C=CCNCC1CC1

| ion formed | atom | deprotonation enthalpy (eV) |
| --- | --- | --- |
| C=CC[N-]CC1CC1 | N | 16.729 |